# Tautomers, computed (isolated molecules, 298.15 K, ±0.4 kcal/mol)

tautomer A       tautomer B       ΔH (A to B) (kcal/mol)  ΔG (A to B) (kcal/mol)  B at equilibrium (%)
C=CCC(O)CC(=O)O  C=CCC(O)C=C(O)O  22.7                    23.0                    <1
O=C(CCO)NCCl     OCC=C(O)NCCl     20.9                    21.3                    <1
O=C(CCO)NCCl     OCCC(O)=NCCl     14.6                    14.9                    <1